**Computed geometry (isolated molecules, Å, at the energy minimum)**

30
C9H17NO2S
H -0.917 3.189 1.591
C 0.074 0.388 -1.530
H 1.388 2.370 -0.556
H -0.918 -0.810 -2.982
H 1.968 -1.459 -0.261
H 1.672 -1.999 1.374
H -0.834 1.725 2.618
C -1.405 2.262 1.866
O -2.293 0.052 0.837
H -0.248 1.260 -2.103
H 2.785 0.675 0.372
C 1.202 -1.511 0.518
C -0.802 -0.811 -1.897
N 1.004 1.905 0.257
C 1.916 0.973 0.963
H -2.421 2.430 2.217
H 0.680 -2.360 -2.027
C 0.028 -2.354 0.013
H -0.958 -2.934 -1.801
H -0.870 -2.123 0.590
H -1.801 -0.678 -1.483
S -1.608 1.252 0.430
H 0.255 -3.407 0.185
C 0.816 -0.109 0.947
H 1.114 0.185 -1.807
H 2.248 1.337 1.933
H 0.269 -0.156 1.889
O -2.174 2.073 -0.606
C -0.249 -2.170 -1.479
C 0.081 0.805 -0.067

Structure: CS(=O)(=O)[C@]12CCCCC[C@H]1CN2

14
C7H5ClS
C 0.021 -0.310 -0.852
S -0.086 -2.305 -2.757
H -0.263 -1.379 2.364
H 0.202 2.612 0.893
C 0.140 1.060 -0.602
C -0.151 -0.709 1.525
H 0.170 0.022 -2.969
H -0.213 -2.248 0.031
C 0.048 -0.774 -2.236
Cl -0.075 1.261 3.366
C -0.034 0.661 1.747
H 0.251 1.745 -1.432
C -0.123 -1.189 0.228
C 0.113 1.554 0.695

Structure: S=Cc1ccc(Cl)cc1

29
C12H13F3O
C -0.975 0.865 2.176
C -1.146 -0.406 1.332
C 2.136 -0.411 -3.454
H 2.951 -0.114 -0.897
H -2.427 2.141 1.120
C 1.880 -0.234 -0.973
C 1.283 -0.372 -2.222
C -0.093 -0.523 -2.326
C -0.872 -0.530 -1.173
H -2.192 -0.478 1.022
C -0.838 -1.642 2.173
F 1.479 0.024 -4.534
C -1.391 2.099 1.440
O -1.081 -2.850 1.481
H -0.555 -0.629 -3.296
H -0.928 3.976 0.601
C 1.093 -0.242 0.169
C -0.294 -0.385 0.086
H 0.064 0.963 2.499
H -1.944 -0.646 -1.253
H -0.515 -2.866 0.705
H -1.490 -1.660 3.045
F 2.551 -1.657 -3.729
C -0.577 3.111 1.145
H -1.581 0.753 3.080
H 1.568 -0.127 1.135
F 3.235 0.341 -3.325
H 0.463 3.098 1.443
H 0.197 -1.596 2.531

Structure: C=CC[C@H](CO)c1ccc(C(F)(F)F)cc1

17
C5H8O4
C -1.202 0.295 0.474
O -0.598 2.545 1.089
O -1.255 2.183 -1.009
C -0.600 -0.618 -0.586
C 1.829 -1.493 -0.708
C -1.021 1.766 0.092
H -2.278 0.126 0.525
H -0.467 1.955 1.850
O -0.681 0.045 1.771
H -1.098 -0.425 -1.535
H 1.455 -2.502 -0.595
H 2.789 -1.388 -1.192
O 1.659 -0.657 0.445
H 1.171 0.527 -1.244
H 0.208 -0.320 1.661
H -0.787 -1.652 -0.296
C 0.876 -0.388 -0.743

Structure: O=C(O)[C@H](O)C[C@@H]1CO1